Computed isomers of C12H22OSi (isolated molecules, 298.15 K, from a machine-learned potential, ±0.6 kcal/mol)

isomer: enthalpy above the lowest of these (kcal/mol)
C=C[C@H](C[C@@H](C=C)[Si](C)(C)C)[C@H]1CO1: 48.5
CC(=O)C[C@H]1C=CCC[C@@H]1[Si](C)(C)C: 0.0